**Computed conformers (isolated molecules, atoms numbered as in the SMILES, hydrogens last, ±0.4 kJ/mol)**

**Cc1n[nH]c2cc(/C=N/c3cccc4nnccc34)ccc12**

{"conformer": "1", "shape": "C6-C7-C8-N9 -179°; C8-N9-C10-C11 46°", "delta_e_kj_per_mol": 0.0}
{"conformer": "2", "shape": "C6-C7-C8-N9 4°; C8-N9-C10-C11 46°", "delta_e_kj_per_mol": 0.7}
{"conformer": "3", "shape": "C6-C7-C8-N9 0°; C8-N9-C10-C11 121°", "delta_e_kj_per_mol": 8.9}

**Cc1n[nH]c2cc(/C=N\c3cccc4nnccc34)ccc12**

{"conformer": "1", "shape": "C6-C7-C8-N9 28°; C8-N9-C10-C11 70°", "delta_e_kj_per_mol": 0.0}
{"conformer": "2", "shape": "C6-C7-C8-N9 -22°; C8-N9-C10-C11 113°", "delta_e_kj_per_mol": 0.3}
{"conformer": "3", "shape": "C6-C7-C8-N9 9°; C8-N9-C10-C11 -105°", "delta_e_kj_per_mol": 0.4}
{"conformer": "4", "shape": "C6-C7-C8-N9 158°; C8-N9-C10-C11 -71°", "delta_e_kj_per_mol": 1.6}

**Cc1n[nH]cc1[C@H](C)CNN**

{"conformer": "1", "shape": "C5-C6-C7-C8 -129°; C6-C7-C9-N10 -61°; C7-C9-N10-N11 173°; C9-N10-N11-H24 84°", "delta_e_kj_per_mol": 0.0}
{"conformer": "2", "shape": "C5-C6-C7-C8 21°; C6-C7-C9-N10 59°; C7-C9-N10-N11 -93°; C9-N10-N11-H24 81°", "delta_e_kj_per_mol": 1.0}
{"conformer": "3", "shape": "C5-C6-C7-C8 24°; C6-C7-C9-N10 -170°; C7-C9-N10-N11 175°; C9-N10-N11-H24 86°", "delta_e_kj_per_mol": 1.2}
{"conformer": "4", "shape": "C5-C6-C7-C8 -125°; C6-C7-C9-N10 -59°; C7-C9-N10-N11 177°; C9-N10-N11-H24 -85°", "delta_e_kj_per_mol": 2.8}
{"conformer": "5", "shape": "C5-C6-C7-C8 25°; C6-C7-C9-N10 -178°; C7-C9-N10-N11 60°; C9-N10-N11-H24 85°", "delta_e_kj_per_mol": 4.1}

**Cc1n[nH]cc1S(=O)(=O)N[C@H]1CCC[C@H](OC(F)(F)F)C1**

{"conformer": "1", "shape": "C5-C6-S7-O8 -9°; C6-S7-N10-C11 97°; S7-N10-C11-C12 163°; C14-C15-O16-C17 135°; C15-O16-C17-F18 -180°; N10 on C11 axial; O16 on C15 equatorial", "delta_e_kj_per_mol": 0.0}
{"conformer": "2", "shape": "C5-C6-S7-O8 -132°; C6-S7-N10-C11 -77°; S7-N10-C11-C12 154°; C14-C15-O16-C17 103°; C15-O16-C17-F18 -178°; N10 on C11 equatorial; O16 on C15 axial", "delta_e_kj_per_mol": 3.6}
{"conformer": "3", "shape": "C5-C6-S7-O8 -128°; C6-S7-N10-C11 -95°; S7-N10-C11-C12 70°; C14-C15-O16-C17 131°; C15-O16-C17-F18 57°; N10 on C11 axial; O16 on C15 equatorial", "delta_e_kj_per_mol": 3.6}
{"conformer": "4", "shape": "C5-C6-S7-O8 -3°; C6-S7-N10-C11 -60°; S7-N10-C11-C12 148°; C14-C15-O16-C17 105°; C15-O16-C17-F18 -177°; N10 on C11 axial; O16 on C15 equatorial", "delta_e_kj_per_mol": 7.0}
{"conformer": "5", "shape": "C5-C6-S7-O8 -41°; C6-S7-N10-C11 92°; S7-N10-C11-C12 160°; C14-C15-O16-C17 104°; C15-O16-C17-F18 -177°; N10 on C11 axial; O16 on C15 equatorial", "delta_e_kj_per_mol": 7.3}

**Cc1n[nH]nc1[C@H](N[C@H]1CC[C@H](S)[C@H]([N+](=O)[O-])C1)C(N)=O**

{"conformer": "1", "shape": "N5-C6-C7-N8 22°; C6-C7-N8-C9 77°; C7-N8-C9-C10 78°; C11-C12-S13-H34 164°; C12-C14-N15-O16 -131°; N8 on C9 axial; S13 on C12 axial; N15 on C14 equatorial", "delta_e_kj_per_mol": 0.0}
{"conformer": "2", "shape": "N5-C6-C7-N8 24°; C6-C7-N8-C9 93°; C7-N8-C9-C10 178°; C11-C12-S13-H34 -58°; C12-C14-N15-O16 -26°; N8 on C9 equatorial; S13 on C12 equatorial; N15 on C14 axial", "delta_e_kj_per_mol": 2.2}
{"conformer": "3", "shape": "N5-C6-C7-N8 -131°; C6-C7-N8-C9 81°; C7-N8-C9-C10 73°; C11-C12-S13-H34 176°; C12-C14-N15-O16 -60°; N8 on C9 equatorial; S13 on C12 equatorial; N15 on C14 axial; hydrogen bond N8-H···O21 2.15 Å", "delta_e_kj_per_mol": 9.8}
{"conformer": "4", "shape": "N5-C6-C7-N8 105°; C6-C7-N8-C9 -48°; C7-N8-C9-C10 179°; C11-C12-S13-H34 167°; C12-C14-N15-O16 -48°; N8 on C9 equatorial; S13 on C12 equatorial; N15 on C14 axial; hydrogen bond N20-H···N5 2.15 Å", "delta_e_kj_per_mol": 10.5}
{"conformer": "5", "shape": "N5-C6-C7-N8 8°; C6-C7-N8-C9 139°; C7-N8-C9-C10 -64°; C11-C12-S13-H34 174°; C12-C14-N15-O16 121°; N8 on C9 equatorial; S13 on C12 equatorial; N15 on C14 axial; hydrogen bond N8-H···N5 2.18 Å", "delta_e_kj_per_mol": 13.5}

**Cc1n[nH]nc1[C@H](N[C@H]1CC[C@H](S)[C@@H]([N+](=O)[O-])C1)C(N)=O**

{"conformer": "1", "shape": "N5-C6-C7-N8 -140°; C6-C7-N8-C9 97°; C7-N8-C9-C10 -61°; C11-C12-S13-H34 168°; C12-C14-N15-O16 -147°; N8 on C9 equatorial; S13 on C12 equatorial; N15 on C14 equatorial; hydrogen bond N8-H···O21 2.07 Å", "delta_e_kj_per_mol": 0.0}
{"conformer": "2", "shape": "N5-C6-C7-N8 -153°; C6-C7-N8-C9 158°; C7-N8-C9-C10 157°; C11-C12-S13-H34 -53°; C12-C14-N15-O16 -135°; N8 on C9 equatorial; S13 on C12 equatorial; N15 on C14 equatorial", "delta_e_kj_per_mol": 0.2}
{"conformer": "3", "shape": "N5-C6-C7-N8 -144°; C6-C7-N8-C9 96°; C7-N8-C9-C10 169°; C11-C12-S13-H34 73°; C12-C14-N15-O16 -129°; N8 on C9 equatorial; S13 on C12 equatorial; N15 on C14 equatorial; hydrogen bond N8-H···O21 2.07 Å", "delta_e_kj_per_mol": 0.8}
{"conformer": "4", "shape": "N5-C6-C7-N8 6°; C6-C7-N8-C9 140°; C7-N8-C9-C10 67°; C11-C12-S13-H34 68°; C12-C14-N15-O16 -127°; N8 on C9 equatorial; S13 on C12 equatorial; N15 on C14 equatorial; hydrogen bond N8-H···N5 2.18 Å", "delta_e_kj_per_mol": 2.3}